Vibrations (calculated, isolated molecules, harmonic):

**C=C[C@H]([SiH3])O/C=C\CN, C6H13NOSi**

Vibrational wavenumbers, cm⁻¹: 20, 47, 83, 100, 110, 152, 208, 230, 254, 282, 326, 356, 517, 529, 582, 596, 653, 727, 752, 838, 854, 919, 929, 935, 937, 944, 958, 962, 992, 1018, 1050, 1080, 1145, 1163, 1181, 1205, 1262, 1316, 1325, 1343, 1394, 1447, 1453, 1518, 1655, 1683, 1724, 2253, 2266, 2277, 2981, 3020, 3060, 3150, 3162, 3162, 3200, 3252, 3499, 3588
Zero-point energy: 470 kJ/mol
Entropy at 298.15 K (vibrations below 60 cm^-1 counted as 60): 450.8 J/(mol K)
Rotational constants (GHz): 2.200, 0.659, 0.590

**C=C[C@H]([SiH3])O/C=C/P(C)C, C7H15OPSi**

Vibrational wavenumbers, cm⁻¹: 36, 48, 84, 95, 100, 150, 175, 194, 200, 218, 231, 254, 282, 290, 338, 367, 528, 541, 585, 643, 663, 692, 722, 794, 829, 835, 862, 888, 920, 934, 939, 943, 956, 962, 968, 977, 992, 1014, 1104, 1176, 1211, 1250, 1313, 1316, 1328, 1344, 1362, 1447, 1466, 1467, 1476, 1481, 1649, 1688, 2253, 2266, 2279, 3004, 3022, 3024, 3109, 3110, 3128, 3128, 3144, 3149, 3161, 3192, 3252
Zero-point energy: 524 kJ/mol
Entropy at 298.15 K (vibrations below 60 cm^-1 counted as 60): 493.9 J/(mol K)
Rotational constants (GHz): 1.883, 0.415, 0.378

**C=C[C@H]([SiH3])O/C=C/[S@@](C)=O, C6H12O2SSi**

Vibrational wavenumbers, cm⁻¹: 45, 50, 72, 98, 124, 148, 179, 193, 231, 239, 258, 312, 351, 383, 457, 493, 556, 589, 609, 664, 694, 765, 810, 857, 922, 932, 941, 950, 957, 961, 973, 987, 1004, 1020, 1113, 1144, 1195, 1225, 1236, 1306, 1320, 1328, 1343, 1452, 1455, 1469, 1660, 1680, 2260, 2270, 2275, 3010, 3040, 3141, 3148, 3158, 3159, 3206, 3220, 3239
Zero-point energy: 436 kJ/mol
Entropy at 298.15 K (vibrations below 60 cm^-1 counted as 60): 476.9 J/(mol K)
Rotational constants (GHz): 1.994, 0.437, 0.377

**C=C[C@H]([SiH3])O/C=C/[SiH3], C5H12OSi2**

Vibrational wavenumbers, cm⁻¹: 54, 93, 104, 112, 154, 158, 188, 213, 243, 280, 328, 528, 544, 586, 628, 654, 663, 673, 810, 838, 877, 920, 936, 938, 952, 955, 956, 963, 983, 984, 994, 1015, 1103, 1175, 1212, 1252, 1316, 1344, 1378, 1447, 1640, 1687, 2240, 2246, 2248, 2254, 2266, 2279, 3006, 3150, 3161, 3168, 3183, 3252
Zero-point energy: 391 kJ/mol
Entropy at 298.15 K (vibrations below 60 cm^-1 counted as 60): 438.6 J/(mol K)
Rotational constants (GHz): 2.771, 0.626, 0.557

**C=C/C=C/O[C@H](C=C)C(C)(C)C, C11H18O**

Vibrational wavenumbers, cm⁻¹: 43, 55, 78, 105, 113, 170, 193, 219, 239, 251, 264, 274, 291, 322, 352, 368, 413, 428, 447, 476, 562, 630, 659, 667, 814, 842, 897, 898, 944, 947, 954, 956, 965, 969, 990, 1001, 1023, 1024, 1050, 1072, 1170, 1191, 1224, 1240, 1268, 1288, 1301, 1313, 1321, 1343, 1359, 1371, 1400, 1402, 1430, 1461, 1462, 1485, 1495, 1496, 1511, 1512, 1529, 1649, 1691, 1698, 3011, 3028, 3031, 3036, 3099, 3103, 3107, 3122, 3123, 3131, 3138, 3144, 3152, 3166, 3184, 3205, 3234, 3244
Zero-point energy: 693 kJ/mol
Entropy at 298.15 K (vibrations below 60 cm^-1 counted as 60): 491.9 J/(mol K)
Rotational constants (GHz): 1.609, 0.490, 0.434